Computed electron affinities of radicals (gas phase, 298.15 K, ±0.02 eV)

radical: anion | electron affinity (eV)
- CN(C)C1CO[C](C#N)C1: CN(C)C1CO[C-](C#N)C1 | 1.058